## Geometry of silylcyclobutane ([SiH3]C1CCC1), C4H10Si (computed, gas phase, Å, at the energy minimum)

15
[SiH3]C1CCC1
H -0.4726 2.2923 -0.8162
H 1.5630 -1.6159 2.1043
C -0.2719 1.2891 -1.1895
H 1.7417 1.3480 -0.1403
H -1.2618 -0.6541 -1.0630
C -0.0075 0.0856 0.5842
H -2.1265 0.5580 -0.1001
Si 0.3353 -1.6077 1.2804
C 0.9567 0.6785 -0.4844
H -0.2872 1.3018 -2.2772
C -1.1485 0.2492 -0.4618
H 0.5154 -2.5528 0.1564
H 1.4038 -0.1101 -1.0911
H -0.7924 -2.0775 2.1135
H -0.1476 0.8155 1.3849

Rotational constants (GHz): 9.145, 2.407, 2.114